## Geometry (calculated, isolated molecules, Å, at the energy minimum)

25
C11H12OS
H -0.253 -3.573 2.074
H 0.270 2.465 0.847
H 1.303 0.574 -0.369
C -0.138 1.485 1.041
H -1.682 0.147 0.235
C 0.641 -0.960 1.017
C 1.781 -3.110 1.543
C -0.876 0.805 -0.066
C -1.355 2.016 -3.764
H -1.447 4.135 -3.378
S -1.159 0.596 -2.827
H -0.480 1.317 2.051
O 2.731 -3.835 1.311
H -1.146 3.577 -0.821
H -1.468 1.949 -4.832
C -1.341 3.136 -2.985
C -1.062 1.494 -1.359
C 0.727 -3.509 2.547
H 0.992 -4.475 2.963
H 0.663 -2.772 3.347
H -0.155 -1.207 1.714
H 2.459 -1.595 0.150
C 0.513 0.324 0.326
C -1.174 2.835 -1.605
C 1.654 -1.818 0.840
SMILES: CC(=O)/C=C/[C@@H]1C[C@H]1c1cccs1

25
C11H12OS
O -1.307 -1.834 0.504
H 1.029 0.826 -2.626
H -1.730 5.230 -0.717
S 0.273 3.843 -0.854
C 0.035 2.190 -0.426
H -0.383 -3.874 2.597
H -0.238 -4.703 1.057
C -1.374 4.224 -0.572
H -0.214 -0.439 -0.888
H -1.628 0.987 0.220
H 2.624 0.352 -1.866
C 0.824 -0.232 -0.691
H -1.819 -4.050 1.561
H 1.691 -2.920 1.319
H 2.625 -1.110 0.136
C 1.158 1.230 -0.453
C -1.270 1.960 -0.085
H -3.134 3.150 0.056
C -0.424 -2.572 0.903
C 1.573 0.565 -1.731
C -2.079 3.127 -0.171
C 1.545 -1.227 0.106
C -0.747 -3.886 1.569
H 1.954 1.416 0.257
C 1.018 -2.253 0.794
SMILES: CC(=O)/C=C\[C@@H]1C[C@H]1c1cccs1

24
C9H14O
H 1.365 -0.770 -2.521
H 2.271 0.645 1.117
H -0.913 -3.323 -2.552
H 1.795 -1.697 -1.105
H 0.127 0.388 2.668
C -0.419 1.273 2.379
C -0.677 1.461 0.900
C -0.771 -0.569 -0.545
H -1.789 -0.677 -0.198
H 1.751 2.303 0.745
H -2.164 0.059 1.766
C -0.111 0.509 -0.085
C -1.203 -2.531 -1.877
C 2.072 1.356 0.313
C -0.318 -1.604 -1.473
H -0.680 2.491 0.563
H 1.257 -2.540 -2.566
H -0.225 2.152 2.974
H -2.231 -2.509 -1.542
C 1.106 -1.657 -1.948
C -1.795 1.071 1.819
H 2.978 1.512 -0.265
H -2.544 1.819 2.029
O 1.116 0.836 -0.599
SMILES: C=C(C)/C=C(\OC)C1CC1

20
C6H11N3
C -0.925 1.216 -0.768
H 0.542 -1.448 1.990
C -1.676 -0.405 0.854
C 1.092 -0.634 1.518
H -0.954 2.004 -0.008
H 1.426 0.461 -2.617
H 2.146 -0.895 1.504
N -0.686 -0.088 -0.161
H -2.661 -0.334 0.395
C 1.189 -0.522 -2.209
H -0.143 1.454 -1.480
N 1.554 -0.585 -0.807
H -1.650 0.275 1.711
C 0.652 -0.427 0.079
H -1.550 -1.428 1.200
H 1.795 -1.247 -2.747
C 0.892 0.579 2.312
H -1.880 1.201 -1.292
H 0.130 -0.728 -2.382
N 0.706 1.551 2.909
SMILES: C/N=C(/CC#N)N(C)C

16
C4H9NP2
H -0.533 0.534 -1.659
C 1.453 1.769 -0.864
P -0.158 -0.123 1.029
C -0.048 -1.703 0.093
P -0.351 1.393 -0.550
H 1.514 2.456 -1.707
C 2.277 0.601 -1.132
H -2.226 0.763 1.965
C -1.938 -0.179 1.503
H -2.592 -0.375 0.653
H -2.070 -0.975 2.236
H 0.919 -1.774 -0.399
H -0.843 -1.792 -0.648
H 1.834 2.286 0.016
H -0.133 -2.525 0.805
N 2.895 -0.355 -1.341
SMILES: CP(C)[P@@H]CC#N

31
C12H18O
H 2.271 -1.001 -0.591
C -0.459 -0.581 0.096
C 0.078 0.686 -0.562
H 0.081 2.931 -2.128
C 1.364 -3.637 1.686
O -1.603 -0.962 0.049
H -1.083 2.086 0.567
H 0.527 -1.059 1.896
H 1.807 -3.134 2.533
C 1.446 0.876 0.096
H 0.751 -3.112 -0.370
C -2.181 1.845 -1.292
H -0.617 -4.509 1.162
C -0.486 3.163 -1.225
C 0.680 -1.289 0.833
H 2.132 1.462 -0.512
C -0.866 1.862 -0.481
C -1.985 3.356 -1.547
H 0.231 0.428 -1.619
H -2.477 3.952 -0.781
H 0.032 3.943 -0.670
H 2.755 -0.614 1.057
H 1.898 -4.511 1.347
C -0.137 -3.636 1.577
H -2.248 3.749 -2.526
H -2.053 1.270 -2.209
H -3.083 1.509 -0.790
H 1.319 1.397 1.049
C 0.678 -2.779 0.658
H -0.701 -3.133 2.348
C 1.932 -0.555 0.348
SMILES: O=C1[C@@H](C2CCC2)CC[C@@H]1C1CC1